# Computed reaction enthalpies from bond strengths (gas phase, 298.15 K, bond dissociation enthalpies in kJ/mol, ±2 kJ/mol)

N#CCC=N + hydrogen bromide (Br) -> N#CCC(=N)Br + hydrogen ([H][H]); broken C-H in N#CCC=N 408.7, Br-H in hydrogen bromide (Br) 364.7; formed C-Br in N#CCC(=N)Br 279.7, H-H in hydrogen ([H][H]) 435.4; ΔH 773.4 - 715.1 = 58.3 kJ/mol

OCC(Cl)OC(F)(F)F + methane (C) -> chloromethane (CCl) + OCCOC(F)(F)F; broken Cl-C in OCC(Cl)OC(F)(F)F 353.4, C-H in methane (C) 438.0; formed Cl-C in chloromethane (CCl) 349.7, C-H in OCCOC(F)(F)F 422.1; ΔH 791.4 - 771.8 = 19.6 kJ/mol

CC(=O)CNC(=O)NCF + methane (C) -> CNCF + CC(=O)CNC=O; broken N-C in CC(=O)CNC(=O)NCF 396.9, C-H in methane (C) 438.0; formed N-C in CNCF 355.4, C-H in CC(=O)CNC=O 397.2; ΔH 834.9 - 752.6 = 82.3 kJ/mol

C#CCC(=O)CCC(=O)CCO + hydrogen peroxide (OO) -> O=C(O)CCC(=O)CCO + hydroxymethylacetylene (C#CCO); broken C-C in C#CCC(=O)CCC(=O)CCO 308.0, O-O in hydrogen peroxide (OO) 209.5; formed C-O in O=C(O)CCC(=O)CCO 458.1, C-O in hydroxymethylacetylene (C#CCO) 337.1; ΔH 517.5 - 795.2 = -277.7 kJ/mol

CSCC(=O)Nc1cccc(C(N)=O)c1 + chloromethane (CCl) -> CNc1cccc(C(N)=O)c1 + CSCC(=O)Cl; broken N-C in CSCC(=O)Nc1cccc(C(N)=O)c1 362.5, C-Cl in chloromethane (CCl) 349.7; formed N-C in CNc1cccc(C(N)=O)c1 305.2, C-Cl in CSCC(=O)Cl 348.8; ΔH 712.2 - 654.0 = 58.2 kJ/mol